Computed electron affinities of radicals (gas phase, 298.15 K, from a machine-learned potential, ±0.5 kcal/mol)

radical: anion | electron affinity (kcal/mol)
N#C[C]1CCCC1: N#C[C-]1CCCC1 | 25.4
CCc1ccc([NH])o1: CCc1ccc([NH-])o1 | 26.0
O=C([CH]O)Cc1ccc(F)cc1: O=C([CH-]O)Cc1ccc(F)cc1 | 40.0
[CH2]C(=O)OCCCCC1CC1: [CH2-]C(=O)OCCCCC1CC1 | 42.0
[CH2]C(=O)Nc1cc(C(=O)OC)[nH]n1: [CH2-]C(=O)Nc1cc(C(=O)OC)[nH]n1 | 44.7
CN(C)c1ccnc(C[O])c1: CN(C)c1ccnc(C[O-])c1 | 47.9
[CH2]C(=O)Nc1cc(C2CC2)ccc1CO: [CH2-]C(=O)Nc1cc(C2CC2)ccc1CO | 49.2
[O]Cc1cccc(OCC2CC2)c1: [O-]Cc1cccc(OCC2CC2)c1 | 51.0
C=CC1[CH]C(=O)N(C#N)CC1: C=CC1[CH-]C(=O)N(C#N)CC1 | 54.7
[CH2]C(=O)Oc1ccc(S)c(C(=O)OC)c1: [CH2-]C(=O)Oc1ccc(S)c(C(=O)OC)c1 | 55.0
O=C([CH]c1ccc(F)cc1)CO: O=C([CH-]c1ccc(F)cc1)CO | 57.0
[O]CC(=O)Cc1ccc(F)cc1: O=C(C[O-])Cc1ccc(F)cc1 | 61.8
COC(=O)c1cc(OC(C)=O)ccc1[S]: COC(=O)c1cc(OC(C)=O)ccc1[S-] | 63.3
CC(=O)[N]c1cc(C2CC2)ccc1CO: CC(=O)[N-]c1cc(C2CC2)ccc1CO | 64.9
COC(=O)c1cc([N]C(C)=O)n[nH]1: COC(=O)c1cc([N-]C(C)=O)n[nH]1 | 65.6
C[Si](C)(C)[CH]C(=O)OC(F)(F)F: C[Si](C)(C)[CH-]C(=O)OC(F)(F)F | 66.3
COC(=O)C1=CC(NC(C)=O)=N[N]1: COC(=O)c1cc(NC(C)=O)n[n-]1 | 76.8